Distorted molecules: calculated positions (Å) and forces (eV/Å, ±0.009); atoms in the order of the SMILES, hydrogens last

**CCC1=C[C@@H]2C=CC[C@H]1C2**

Energy above the relaxed shape: 7.01 eV

C1: at (-2.37, -1.13, -1.75); force (2.72, 0.77, 11.26)
C2: at (-0.85, -1.08, -1.62); force (-1.90, -5.66, 6.10)
C3: at (-0.22, -0.62, -0.30); force (-7.65, 0.23, 1.41)
C4: at (-1.05, -0.13, 0.80); force (7.02, -2.74, -3.79)
C5: at (-0.05, 0.28, 1.78); force (3.62, 1.06, -3.39)
C6: at (0.34, 1.65, 1.49); force (1.09, 9.68, -1.01)
C7: at (1.14, 2.13, 0.39); force (-4.12, -8.75, 5.12)
C8: at (1.52, 0.85, -0.36); force (5.38, 6.68, -7.76)
C9: at (1.18, -0.51, -0.11); force (1.94, -0.52, 3.69)
C10: at (1.30, -0.39, 1.52); force (-0.63, -4.43, -1.36)
H11: at (-2.92, -0.27, -1.42); force (0.24, 1.08, -0.28)
H12: at (-2.69, -1.84, -0.80); force (0.46, 1.20, -2.24)
H13: at (-2.79, -1.52, -2.48); force (-3.18, -3.55, -7.27)
H14: at (-0.57, -0.48, -2.27); force (3.47, 4.85, -6.39)
H15: at (-0.43, -2.14, -1.67); force (-0.44, 1.13, -0.96)
H16: at (-2.02, -0.12, 1.00); force (-3.74, 0.11, 0.01)
H17: at (-0.24, 0.39, 2.71); force (-1.95, -0.69, 6.38)
H18: at (-0.06, 2.70, 2.33); force (0.89, -3.44, -2.42)
H19: at (1.30, 3.06, 0.10); force (0.81, 3.29, -1.00)
H20: at (1.26, 1.15, -1.52); force (0.22, -0.78, 2.12)
H21: at (2.76, 1.03, -0.58); force (-2.78, -0.91, 0.91)
H22: at (1.86, -1.25, -0.60); force (-0.78, 0.69, 0.47)
H23: at (1.21, -1.46, 1.81); force (0.29, 0.51, 0.45)
H24: at (2.27, 0.01, 1.85); force (-0.98, 0.16, -0.05)

**NC(=O)c1cccnc1OO**

Energy above the relaxed shape: 4.87 eV

N1: at (0.18, -2.37, 1.37); force (2.29, -6.14, 7.97)
C2: at (-0.15, -2.12, 0.23); force (-4.43, 1.55, -13.08)
O3: at (-0.55, -2.95, -0.71); force (1.67, 2.54, 3.97)
C4: at (-0.21, -0.58, -0.28); force (1.45, 1.90, -0.27)
C5: at (-0.45, -0.24, -1.70); force (0.57, 2.96, 5.20)
C6: at (-0.47, 1.22, -2.08); force (0.67, -1.86, 3.50)
C7: at (-0.08, 2.15, -1.04); force (-1.27, -4.67, -2.73)
N8: at (0.26, 1.78, 0.23); force (0.20, 6.41, -2.55)
C9: at (0.25, 0.65, 0.63); force (-2.71, -11.57, -3.45)
O10: at (0.60, 0.32, 1.89); force (-2.89, -7.17, -6.31)
O11: at (0.88, 1.40, 2.34); force (4.79, 8.70, 12.03)
H12: at (0.49, -1.75, 2.04); force (0.46, 1.64, 0.88)
H13: at (0.26, -3.41, 1.71); force (-0.46, 2.66, -1.39)
H14: at (-0.78, -1.03, -2.26); force (-0.51, -1.52, -1.65)
H15: at (-0.88, 1.45, -3.07); force (0.55, 0.44, 0.40)
H16: at (-0.02, 3.11, -1.34); force (0.19, 2.98, -0.12)
H17: at (0.82, 2.15, 1.80); force (-0.57, 1.16, -2.40)

**COC[C@@H]1NC(=O)[C@@H]1c1ccc(C(F)(F)F)cc1**

Energy above the relaxed shape: 10.68 eV

C1: at (-2.93, 1.06, 2.38); force (-0.38, 3.69, 2.57)
O2: at (-1.72, 0.81, 2.86); force (3.51, -2.35, -0.30)
C3: at (-0.98, 0.19, 1.78); force (-0.89, -0.99, -0.19)
C4: at (0.40, -0.15, 2.31); force (-3.05, 0.58, 1.78)
N5: at (1.04, 1.07, 2.86); force (3.23, -1.10, -3.33)
C6: at (2.05, 0.83, 1.85); force (2.62, 7.97, 2.31)
O7: at (2.97, 1.64, 1.61); force (-0.86, -1.95, -0.21)
C8: at (1.51, -0.30, 1.26); force (-0.81, -8.99, -1.49)
C9: at (1.05, -0.65, -0.40); force (6.77, 14.95, 7.40)
C10: at (1.31, 0.66, -1.08); force (-1.05, -5.95, 1.85)
C11: at (0.92, 0.48, -2.37); force (1.95, 2.22, -3.25)
C12: at (0.38, -0.59, -3.07); force (0.69, -3.93, 13.53)
C13: at (-0.09, -0.64, -4.30); force (-2.16, -5.24, -6.80)
F14: at (-0.30, 0.44, -4.85); force (0.51, 4.82, -2.39)
F15: at (0.80, -1.44, -5.12); force (-1.12, 1.27, 0.94)
F16: at (-1.31, -1.27, -4.50); force (0.69, -0.81, 1.09)
C17: at (0.03, -1.81, -1.93); force (11.06, 15.42, 0.62)
C18: at (0.62, -1.76, -0.71); force (-2.56, -2.93, -6.74)
H19: at (-3.43, 0.29, 2.04); force (-2.46, -4.29, -2.11)
H20: at (-2.95, 1.87, 1.74); force (0.17, 1.68, -2.42)
H21: at (-3.48, 1.46, 3.17); force (-1.15, 0.32, 1.52)
H22: at (-0.98, 0.98, 0.99); force (0.43, -0.87, 0.06)
H23: at (-1.50, -0.82, 1.35); force (0.87, 2.32, 1.00)
H24: at (0.29, -0.78, 3.20); force (0.03, -0.96, -0.87)
H25: at (1.02, 1.87, 3.51); force (-0.56, -1.02, -0.42)
H26: at (2.19, -1.42, 1.49); force (-1.71, 3.51, -0.34)
H27: at (1.92, 1.39, -0.52); force (-0.64, -0.05, -1.00)
H28: at (1.37, 1.20, -3.00); force (-0.42, 1.26, -0.96)
H29: at (-0.45, -2.39, -2.29); force (-10.59, -13.27, -7.28)
H30: at (0.22, -2.31, -0.07); force (-2.15, -5.32, 5.44)

**ClC/C=C/C=C/C=C\Br**

Energy above the relaxed shape: 0.23 eV

Cl1: at (-1.30, -4.46, -0.69); force (0.22, 0.34, 0.34)
C2: at (-0.40, -3.45, 0.54); force (-0.36, 0.24, 0.10)
C3: at (0.17, -2.23, -0.08); force (-0.95, 1.71, 0.70)
C4: at (-0.20, -0.95, 0.29); force (1.05, -2.23, -1.19)
C5: at (0.33, 0.24, -0.33); force (1.19, -0.04, -0.92)
C6: at (-0.01, 1.50, 0.05); force (-0.41, -1.22, 0.13)
C7: at (0.54, 2.65, -0.59); force (-0.24, -0.88, 0.57)
C8: at (0.28, 3.89, -0.28); force (-0.11, 2.37, 0.13)
Br9: at (-0.89, 4.42, 1.07); force (-0.51, 0.10, 0.50)
H10: at (0.36, -4.10, 0.94); force (0.15, -0.16, 0.01)
H11: at (-1.10, -3.18, 1.33); force (0.02, -0.18, -0.25)
H12: at (0.88, -2.40, -0.87); force (0.29, 0.14, -0.28)
H13: at (-0.93, -0.83, 1.05); force (-0.53, 0.08, 0.57)
H14: at (1.10, 0.08, -1.15); force (-1.00, 0.23, 1.00)
H15: at (-0.75, 1.58, 0.84); force (0.22, 0.33, -0.18)
H16: at (1.27, 2.51, -1.32); force (0.91, -0.38, -1.15)
H17: at (0.70, 4.77, -0.75); force (0.07, -0.47, -0.08)

**N#CC/C=C(\Oc1ccccc1)C1CC1**

Energy above the relaxed shape: 1.96 eV

N1: at (-3.10, 3.98, 1.16); force (0.86, -0.74, 0.18)
C2: at (-2.40, 3.04, 1.16); force (-2.74, 2.99, -0.27)
C3: at (-1.72, 1.84, 1.04); force (3.69, -3.31, 2.40)
C4: at (-1.84, 1.14, -0.26); force (0.66, 0.62, 0.78)
C5: at (-0.85, 0.63, -0.97); force (1.67, 0.72, 2.64)
O6: at (0.47, 0.76, -0.48); force (-0.91, 0.68, -0.97)
C7: at (0.86, -0.07, 0.49); force (1.53, -2.02, 2.19)
C8: at (0.13, -1.16, 1.05); force (2.02, 1.08, 0.52)
C9: at (0.73, -1.94, 2.13); force (-2.88, 2.61, -4.21)
C10: at (1.93, -1.77, 2.58); force (3.34, 2.34, -0.80)
C11: at (2.68, -0.74, 1.98); force (2.33, 3.03, -0.32)
C12: at (2.21, 0.16, 0.99); force (-2.65, -2.64, 0.80)
C13: at (-0.94, -0.09, -2.17); force (-2.58, 0.07, -2.92)
C14: at (0.09, 0.13, -3.30); force (-3.57, -3.40, -0.51)
C15: at (-0.10, -1.20, -2.53); force (1.48, -2.38, -1.27)
H16: at (-0.60, 2.05, 1.26); force (-1.45, -0.28, -0.34)
H17: at (-2.00, 1.13, 1.94); force (0.28, 1.31, -1.68)
H18: at (-2.81, 1.07, -0.60); force (-1.86, -0.32, -1.01)
H19: at (-0.85, -1.39, 0.67); force (-0.34, -0.16, 0.06)
H20: at (0.13, -2.64, 2.48); force (-2.58, -3.25, 1.66)
H21: at (2.41, -2.33, 3.31); force (0.45, -1.08, 1.34)
H22: at (3.71, -0.44, 2.36); force (-1.39, -0.93, -0.41)
H23: at (2.72, 0.99, 0.57); force (0.79, 0.44, -0.03)
H24: at (-1.99, -0.16, -2.45); force (0.27, 0.07, -0.30)
H25: at (0.88, 0.67, -3.01); force (2.95, 2.09, 0.62)
H26: at (-0.26, 0.09, -4.34); force (0.34, 0.45, 0.98)
H27: at (-0.50, -2.10, -3.19); force (0.67, 2.04, 1.73)
H28: at (0.66, -1.47, -1.77); force (-0.38, -0.03, -0.85)

**C=C(C)/C(O)=C/C(=O)CCC(C)=O**

Energy above the relaxed shape: 0.60 eV

C1: at (-0.14, 1.00, -4.62); force (-0.12, 1.05, -2.96)
C2: at (0.06, 0.20, -3.60); force (0.59, -1.12, -0.46)
C3: at (0.49, -1.20, -3.78); force (0.63, -1.37, -2.25)
C4: at (-0.11, 0.68, -2.29); force (-1.43, 2.53, 1.82)
O5: at (-0.53, 1.99, -2.19); force (0.60, -0.90, 0.79)
C6: at (0.02, -0.06, -1.18); force (1.17, -1.68, 0.56)
C7: at (-0.15, 0.50, 0.15); force (0.29, -3.24, 0.19)
O8: at (-0.51, 1.63, 0.34); force (-0.59, 2.66, 0.53)
C9: at (0.07, -0.46, 1.35); force (0.55, -0.51, -0.72)
C10: at (-0.16, 0.23, 2.68); force (-0.97, -1.89, -0.07)
C11: at (0.11, -0.75, 3.85); force (-0.52, 1.37, -0.70)
C12: at (-0.09, -0.17, 5.19); force (-1.28, 0.70, 1.54)
O13: at (0.45, -1.89, 3.68); force (0.28, -0.88, -0.29)
H14: at (-0.46, 2.02, -4.53); force (-0.08, 0.32, 0.41)
H15: at (0.03, 0.69, -5.67); force (-0.12, -0.14, 0.81)
H16: at (0.64, -1.49, -4.89); force (-0.49, 0.69, 1.60)
H17: at (-0.21, -1.92, -3.37); force (-0.29, -0.17, 0.17)
H18: at (1.46, -1.41, -3.35); force (0.35, 0.09, 0.44)
H19: at (-0.56, 2.19, -1.19); force (-0.08, -0.41, -1.22)
H20: at (0.40, -1.11, -1.26); force (-0.55, 1.12, 0.16)
H21: at (1.12, -0.82, 1.29); force (-0.76, 0.16, -0.02)
H22: at (-0.58, -1.38, 1.24); force (0.58, 0.96, 0.00)
H23: at (0.45, 1.07, 2.79); force (0.94, 1.22, 0.18)
H24: at (-1.19, 0.60, 2.70); force (0.11, -0.09, 0.34)
H25: at (-1.17, 0.19, 5.31); force (1.43, -0.35, -0.29)
H26: at (0.08, -0.91, 5.99); force (0.08, 0.20, -0.41)
H27: at (0.56, 0.70, 5.37); force (-0.30, -0.33, -0.17)

**C#CCC1COOC1**

Energy above the relaxed shape: 9.04 eV

C1: at (-1.19, -1.51, 2.56); force (0.17, 5.21, -10.76)
C2: at (-1.29, -1.17, 1.31); force (2.53, -1.79, 5.16)
C3: at (-0.85, -0.75, -0.02); force (-5.31, 4.94, 1.18)
C4: at (0.09, 0.72, -0.16); force (-5.23, -8.64, 23.85)
C5: at (0.09, 0.97, -1.30); force (-0.72, 12.38, -27.26)
O6: at (1.49, 1.24, -1.76); force (-0.71, -1.08, 0.50)
O7: at (2.00, 0.06, -1.02); force (1.54, 1.46, 0.87)
C8: at (1.42, 0.39, 0.26); force (2.06, -8.35, -0.91)
H9: at (-1.34, -2.17, 3.24); force (-1.05, -3.82, 4.86)
H10: at (-2.18, -0.31, -0.45); force (3.81, -1.03, 0.54)
H11: at (-0.53, -1.39, -0.76); force (0.86, -1.99, -1.27)
H12: at (-0.43, 1.24, 0.64); force (0.09, 0.82, -0.48)
H13: at (-0.34, 2.20, -1.68); force (0.83, -2.65, 1.58)
H14: at (-0.39, 0.59, -2.22); force (0.17, -1.27, 1.42)
H15: at (1.84, 0.97, 0.98); force (1.88, 1.96, 1.15)
H16: at (1.60, -0.92, 0.68); force (-0.92, 3.84, -0.41)

**C[Si](C)(C)CBC(=O)O**

Energy above the relaxed shape: 5.70 eV

C1: at (-1.47, -1.60, -0.42); force (1.79, 5.22, 9.24)
Si2: at (0.36, -0.78, -0.45); force (-0.20, -1.70, 4.37)
C3: at (0.87, 0.19, -1.84); force (-2.22, 1.82, -1.10)
C4: at (1.66, -2.25, -0.21); force (-3.31, 1.30, 4.95)
C5: at (0.58, 0.45, 1.18); force (-3.05, -4.02, 1.72)
B6: at (-0.79, 1.21, 1.37); force (-0.34, -3.47, 2.09)
C7: at (-1.12, 2.53, 0.75); force (-4.63, -11.08, -10.94)
O8: at (-1.71, 2.24, -0.50); force (3.04, 1.55, 5.51)
O9: at (-1.02, 3.57, 1.23); force (1.97, 10.54, 6.01)
H10: at (-1.54, -2.01, 0.70); force (0.28, 0.13, -2.95)
H11: at (-2.02, -0.68, -0.36); force (-1.07, 0.01, -1.14)
H12: at (-1.25, -2.12, -1.18); force (-0.08, -4.73, -5.96)
H13: at (0.74, -0.52, -2.68); force (0.54, 1.03, -0.05)
H14: at (1.90, 0.54, -1.61); force (-0.50, 0.01, -0.68)
H15: at (0.03, 1.06, -1.85); force (2.29, -1.73, -0.43)
H16: at (1.41, -2.78, 0.92); force (0.40, 1.00, -3.50)
H17: at (2.54, -1.73, 0.03); force (1.67, 0.25, -0.48)
H18: at (1.58, -2.86, -1.05); force (0.54, -1.51, -1.22)
H19: at (1.46, 0.97, 1.10); force (1.93, 1.35, -0.40)
H20: at (0.71, -0.40, 2.08); force (-0.37, 2.24, -2.30)
H21: at (-1.79, 0.59, 2.13); force (1.96, 1.37, -1.69)
H22: at (-1.08, 4.39, 0.75); force (-0.66, 0.43, -1.07)